Computed vibrations of COCC(=O)CO[N+](=O)[O-], C4H7NO5 (isolated molecules, harmonic)

Frequencies (harmonic, cm-1): 41, 48, 72, 95, 129, 148, 227, 294, 327, 373, 450, 483, 558, 641, 708, 770, 835, 867, 877, 1018, 1056, 1102, 1152, 1189, 1209, 1240, 1250, 1284, 1320, 1389, 1407, 1445, 1477, 1496, 1502, 1518, 1721, 1804, 2992, 3009, 3046, 3071, 3093, 3149, 3154
Zero-point energy: 78.7 kcal/mol
Entropy at 298.15 K (vibrations below 60 cm^-1 counted as 60): 429.7 J/(mol K)
Rotational constants (GHz): 3.575, 0.634, 0.608